Computed conformers of CC(=O)N[C@@H]1CCCC[C@@H]1C=O (isolated molecules, atoms numbered as in the SMILES, hydrogens last, ±0.1 kcal/mol)

{"conformer": "1", "shape": "C1-C2-N4-C5 -172°; C2-N4-C5-C6 -155°; C9-C10-C11-O12 -126°; N4 on C5 equatorial; C11 on C10 axial", "energy_above_the_lowest_kcal_per_mol": 0.00}
{"conformer": "2", "shape": "C1-C2-N4-C5 178°; C2-N4-C5-C6 -160°; C9-C10-C11-O12 9°; N4 on C5 equatorial; C11 on C10 axial", "energy_above_the_lowest_kcal_per_mol": 2.14}
{"conformer": "3", "shape": "C1-C2-N4-C5 -13°; C2-N4-C5-C6 -91°; C9-C10-C11-O12 -128°; N4 on C5 equatorial; C11 on C10 axial; hydrogen bond N4-H···O12 2.25 Å", "energy_above_the_lowest_kcal_per_mol": 4.04}
{"conformer": "4", "shape": "C1-C2-N4-C5 9°; C2-N4-C5-C6 -140°; C9-C10-C11-O12 -124°; N4 on C5 equatorial; C11 on C10 axial", "energy_above_the_lowest_kcal_per_mol": 4.18}
{"conformer": "5", "shape": "C1-C2-N4-C5 -177°; C2-N4-C5-C6 47°; C9-C10-C11-O12 1°; N4 on C5 equatorial; C11 on C10 axial", "energy_above_the_lowest_kcal_per_mol": 5.40}